Enthalpies of homolysis of CN(C)c1ccc2ccc(O)nc2c1 (calculated, gas phase, 298.15 K, ±0.03 eV)

bond	radicals formed	enthalpy of homolysis (eV)
C-H	CN(C)c1ccc2c[c]c(O)nc2c1 + [H] (hydrogen atom)	4.984
C-O	CN(C)c1ccc2cc[c]nc2c1 + [OH] (hydroxyl radical)	4.972
C-H	CN(C)c1[c]c2nc(O)ccc2cc1 + [H] (hydrogen atom)	4.940
C-H	CN(C)c1ccc2[c]cc(O)nc2c1 + [H] (hydrogen atom)	4.889
C-H	CN(C)c1c[c]c2ccc(O)nc2c1 + [H] (hydrogen atom)	4.881
C-H	CN(C)c1[c]cc2ccc(O)nc2c1 + [H] (hydrogen atom)	4.827
O-H	CN(C)c1ccc2ccc([O])nc2c1 + [H] (hydrogen atom)	4.199
C-N	C[N]C + Oc1ccc2cc[c]cc2n1	4.142
C-H	[CH2]N(C)c1ccc2ccc(O)nc2c1 + [H] (hydrogen atom)	3.904
C-N	[CH3] (methyl radical) + C[N]c1ccc2ccc(O)nc2c1	3.037